One bond to hydrogen stretched or pressed, calculated positions (Å) and forces (eV/Å, ±0.009). Atoms in the order of the SMILES, hydrogens last

| molecule | bond | relaxed length (Å) | length (Å) | force on H, away from its neighbour (eV/Å) | energy above the relaxed shape (eV) |
| --- | --- | --- | --- | --- | --- |
| CC(=O)C(=C=O)CC(F)(F)F | C7–H16 | 1.09 | 0.96 | 6.47 | 0.37 |
| CC(=O)/C=C/C=C/C=C/c1ccc(C)cc1 | C5–H21 | 1.08 | 1.30 | -4.12 | 0.55 |
| CC(C)(C)C(O)(O)CCO | C3–H15 | 1.09 | 1.20 | -2.63 | 0.16 |

CC(=O)C(=C=O)CC(F)(F)F:

| atom | x (Å) | y (Å) | z (Å) | Fx (eV/Å) | Fy (eV/Å) | Fz (eV/Å) |
| --- | --- | --- | --- | --- | --- | --- |
| C1 | 0.53 | -1.68 | 1.83 | -0.01 | -0.01 | -0.03 |
| C2 | 0.23 | -0.29 | 1.32 | 0.00 | 0.00 | 0.01 |
| O3 | 0.51 | 0.71 | 1.96 | -0.01 | 0.01 | -0.02 |
| C4 | -0.43 | -0.16 | 0.01 | -0.01 | -0.09 | -0.08 |
| C5 | -0.75 | -1.26 | -0.66 | -0.01 | -0.03 | 0.00 |
| O6 | -1.04 | -2.23 | -1.22 | 0.01 | 0.01 | 0.01 |
| C7 | -0.69 | 1.20 | -0.57 | -0.76 | -4.06 | -4.56 |
| C8 | 0.28 | 1.55 | -1.67 | -0.02 | -0.10 | -0.12 |
| F9 | 1.55 | 1.50 | -1.27 | 0.01 | 0.01 | 0.02 |
| F10 | 0.05 | 2.78 | -2.14 | -0.01 | 0.02 | 0.01 |
| F11 | 0.16 | 0.70 | -2.71 | 0.01 | 0.00 | -0.01 |
| H12 | -0.35 | -2.31 | 1.77 | 0.01 | 0.00 | 0.00 |
| H13 | 0.88 | -1.62 | 2.85 | 0.00 | 0.01 | 0.01 |
| H14 | 1.31 | -2.13 | 1.21 | 0.00 | 0.00 | 0.01 |
| H15 | -1.69 | 1.31 | -0.97 | 0.00 | -0.05 | -0.05 |
| H16 | -0.56 | 1.83 | 0.14 | 0.80 | 4.28 | 4.79 |

CC(=O)/C=C/C=C/C=C/c1ccc(C)cc1:

| atom | x (Å) | y (Å) | z (Å) | Fx (eV/Å) | Fy (eV/Å) | Fz (eV/Å) |
| --- | --- | --- | --- | --- | --- | --- |
| C1 | 4.60 | 0.06 | 4.93 | 0.01 | 0.00 | 0.04 |
| C2 | 4.79 | -1.17 | 4.07 | 0.01 | 0.00 | 0.03 |
| O3 | 5.67 | -1.97 | 4.32 | 0.00 | -0.01 | -0.01 |
| C4 | 3.90 | -1.39 | 2.92 | -0.04 | 0.29 | 0.21 |
| C5 | 2.90 | -0.56 | 2.57 | -0.63 | 2.93 | 1.93 |
| C6 | 2.03 | -0.79 | 1.44 | -0.06 | 0.20 | 0.11 |
| C7 | 1.03 | 0.05 | 1.10 | -0.05 | 0.01 | -0.05 |
| C8 | 0.14 | -0.16 | -0.01 | 0.02 | -0.01 | 0.01 |
| C9 | -0.85 | 0.70 | -0.33 | 0.00 | -0.02 | -0.03 |
| C10 | -1.80 | 0.58 | -1.43 | 0.02 | -0.02 | -0.01 |
| C11 | -1.75 | -0.46 | -2.37 | 0.00 | 0.01 | 0.02 |
| C12 | -2.68 | -0.53 | -3.39 | 0.00 | 0.02 | 0.01 |
| C13 | -3.70 | 0.42 | -3.52 | 0.01 | 0.01 | 0.03 |
| C14 | -4.70 | 0.35 | -4.64 | -0.01 | 0.02 | -0.01 |
| C15 | -3.75 | 1.45 | -2.58 | 0.03 | -0.04 | -0.01 |
| C16 | -2.81 | 1.53 | -1.56 | -0.02 | 0.00 | 0.00 |
| H17 | 3.60 | 0.06 | 5.38 | 0.03 | 0.01 | -0.01 |
| H18 | 5.35 | 0.06 | 5.72 | 0.00 | -0.02 | -0.01 |
| H19 | 4.69 | 0.97 | 4.33 | 0.00 | 0.00 | 0.01 |
| H20 | 4.11 | -2.28 | 2.35 | -0.03 | -0.02 | -0.05 |
| H21 | 2.67 | 0.51 | 3.27 | 0.70 | -3.38 | -2.25 |
| H22 | 2.21 | -1.68 | 0.84 | 0.02 | 0.02 | 0.05 |
| H23 | 0.86 | 0.93 | 1.71 | 0.02 | -0.01 | 0.01 |
| H24 | 0.31 | -1.05 | -0.61 | -0.01 | 0.01 | 0.00 |
| H25 | -0.98 | 1.57 | 0.30 | 0.00 | 0.01 | 0.01 |
| H26 | -0.98 | -1.21 | -2.31 | 0.00 | 0.00 | 0.00 |
| H27 | -2.63 | -1.34 | -4.11 | 0.00 | -0.02 | -0.01 |
| H28 | -4.45 | 1.06 | -5.43 | 0.00 | 0.00 | 0.00 |
| H29 | -4.72 | -0.65 | -5.08 | 0.00 | -0.01 | 0.00 |
| H30 | -5.70 | 0.59 | -4.29 | 0.00 | 0.00 | 0.00 |
| H31 | -4.53 | 2.20 | -2.65 | -0.02 | 0.02 | 0.00 |
| H32 | -2.87 | 2.34 | -0.84 | 0.00 | 0.00 | 0.00 |

CC(C)(C)C(O)(O)CCO:

| atom | x (Å) | y (Å) | z (Å) | Fx (eV/Å) | Fy (eV/Å) | Fz (eV/Å) |
| --- | --- | --- | --- | --- | --- | --- |
| C1 | 0.28 | -0.42 | -2.09 | 0.01 | 0.00 | -0.04 |
| C2 | 0.49 | -0.85 | -0.64 | -0.12 | 0.04 | -0.02 |
| C3 | -0.42 | -2.04 | -0.33 | -2.20 | 0.53 | -0.42 |
| C4 | 1.95 | -1.30 | -0.48 | 0.00 | -0.05 | -0.01 |
| C5 | 0.21 | 0.32 | 0.34 | -0.01 | -0.01 | -0.01 |
| O6 | 1.03 | 1.44 | 0.03 | -0.01 | 0.01 | -0.01 |
| O7 | 0.53 | -0.15 | 1.62 | 0.01 | -0.02 | 0.00 |
| C8 | -1.23 | 0.84 | 0.28 | -0.02 | 0.03 | 0.01 |
| C9 | -1.46 | 2.08 | 1.11 | -0.01 | 0.00 | -0.01 |
| O10 | -1.24 | 1.74 | 2.49 | 0.00 | 0.00 | 0.02 |
| H11 | 0.59 | -1.22 | -2.76 | 0.00 | 0.01 | 0.01 |
| H12 | 0.87 | 0.47 | -2.33 | -0.01 | -0.01 | 0.01 |
| H13 | -0.77 | -0.20 | -2.30 | 0.01 | 0.00 | 0.01 |
| H14 | -0.32 | -2.34 | 0.71 | -0.10 | 0.02 | -0.01 |
| H15 | -1.57 | -1.79 | -0.55 | 2.52 | -0.60 | 0.48 |
| H16 | -0.14 | -2.89 | -0.96 | -0.10 | 0.02 | -0.04 |
| H17 | 2.65 | -0.51 | -0.76 | -0.01 | 0.00 | 0.00 |
| H18 | 2.15 | -1.60 | 0.55 | 0.00 | 0.00 | 0.01 |
| H19 | 2.14 | -2.15 | -1.13 | 0.00 | 0.01 | 0.01 |
| H20 | 1.92 | 1.20 | 0.29 | 0.01 | 0.00 | 0.00 |
| H21 | 0.10 | 0.45 | 2.25 | -0.01 | 0.01 | 0.01 |
| H22 | -1.48 | 1.08 | -0.75 | 0.01 | 0.00 | 0.01 |
| H23 | -1.90 | 0.05 | 0.61 | 0.02 | 0.01 | -0.01 |
| H24 | -0.77 | 2.86 | 0.81 | 0.01 | 0.01 | 0.00 |
| H25 | -2.48 | 2.42 | 0.97 | 0.00 | -0.01 | 0.00 |
| H26 | -1.22 | 2.55 | 3.00 | 0.00 | 0.00 | 0.00 |